## Bond dissociation enthalpies (computed, gas phase, 298.15 K, ±0.5 kcal/mol)

### NN=Cc1ccc(F)cc1

bond	radicals formed	bond dissociation enthalpy (kcal/mol)
N-N	[NH2] + [N]=Cc1ccc(F)cc1	63.8
C-C	[CH]=NN + Fc1cc[c]cc1	110.0
C-F	NN=Cc1cc[c]cc1 + [F]	126.7
N-H	[NH]N=Cc1ccc(F)cc1 + [H]	86.2
C-H	NN=[C]c1ccc(F)cc1 + [H]	102.0
C-H	NN=Cc1[c]cc(F)cc1 + [H]	113.2
C-H	NN=Cc1c[c]c(F)cc1 + [H]	115.0

### NN=Cc1ccccc1

bond	radicals formed	bond dissociation enthalpy (kcal/mol)
N-N	[NH2] + [N]=Cc1ccccc1	63.6
C-C	[CH]=NN + [c]1ccccc1	109.1
N-H	[NH]N=Cc1ccccc1 + [H]	86.1
C-H	NN=[C]c1ccccc1 + [H]	102.0
C-H	NN=Cc1[c]cccc1 + [H]	112.9
C-H	NN=Cc1c[c]ccc1 + [H]	112.5
C-H	NN=Cc1cc[c]cc1 + [H]	112.9

### NN=Cc1ccco1

bond	radicals formed	bond dissociation enthalpy (kcal/mol)
N-N	[NH2] + [N]=Cc1ccco1	64.4
C-C	[CH]=NN + [c]1ccco1	117.0
N-H	[NH]N=Cc1ccco1 + [H]	84.0
C-H	NN=[C]c1ccco1 + [H]	101.8
C-H	NN=Cc1[c]cco1 + [H]	118.4
C-H	NN=Cc1c[c]co1 + [H]	120.1
C-H	NN=Cc1cc[c]o1 + [H]	119.9

### NN=Cc1cccs1

bond	radicals formed	bond dissociation enthalpy (kcal/mol)
N-N	[NH2] + [N]=Cc1cccs1	64.3
C-C	[CH]=NN + [c]1cccs1	114.5
N-H	[NH]N=Cc1cccs1 + [H]	84.3
C-H	NN=[C]c1cccs1 + [H]	101.3
C-H	NN=Cc1[c]ccs1 + [H]	114.8
C-H	NN=Cc1c[c]cs1 + [H]	115.5
C-H	NN=Cc1cc[c]s1 + [H]	117.5

### NN=Cc1ccncc1

bond	radicals formed	bond dissociation enthalpy (kcal/mol)
N-N	[NH2] + [N]=Cc1ccncc1	65.0
C-C	[CH]=NN + [c]1ccncc1	108.6
N-H	[NH]N=Cc1ccncc1 + [H]	87.6
C-H	NN=[C]c1ccncc1 + [H]	102.3
C-H	NN=Cc1[c]cncc1 + [H]	113.3
C-H	NN=Cc1c[c]ncc1 + [H]	107.2